## Reaction enthalpies from bond strengths, computed (gas phase, 298.15 K, bond dissociation enthalpies in kcal/mol, ±0.6 kcal/mol)

NC(=O)c1cc(-c2cccs2)no1 + water (O) -> 2-hydroxythiophene (Oc1cccs1) + NC(=O)c1ccno1: ΔH 19.3 kcal/mol
  broken: C-C in NC(=O)c1cc(-c2cccs2)no1 128.8, O-H in water (O) 118.6
  formed: C-O in 2-hydroxythiophene (Oc1cccs1) 110.6, C-H in NC(=O)c1ccno1 117.5